Computed enthalpies of isomers (isolated molecules, 298.15 K)

**C6H10ClN3O2S (±0.01 eV)**

isomer,enthalpy above the lowest of these (eV)
CC(=O)N[C@H]1CN(C(N)=O)[C@H](Cl)S1,0.055
CC(=O)N[C@H]1CN(C(N)=O)[C@@H](Cl)S1,0.000

**C4H6N10O4S (±0.04 eV)**

isomer,enthalpy above the lowest of these (eV)
O=C(Nc1nn[nH]n1)NS(=O)(=O)[C@H](O)c1nn[nH]n1,0.000
NNc1nnc(S(=O)(=O)N(C(N)=O)c2nn[nH]n2)o1,0.947

**C15H27N3O6 (±0.015 eV)**

isomer,enthalpy above the lowest of these (eV)
COC1(CN(C(=O)O)[C@H]2CCCCN[C@H]([N+](=O)[O-])C2)CCOCC1,0.049
COC1(CN(C(=O)O)[C@H]2CCCCN[C@@H]([N+](=O)[O-])C2)CCOCC1,0.000

**C11H13N3O2S (±0.012 eV)**

isomer,enthalpy above the lowest of these (eV)
O=C(C[C@H]1CSCN1/C=N/O)c1cccnc1,0.000
O=C(C[C@H]1CSCN1/C=N\O)c1cccnc1,0.054